## Isomers (computed, isolated molecules, 298.15 K)

### C6H11NO2S (±0.8 kJ/mol)

isomer	relative enthalpy (kJ/mol)
COC/C=C/C=N/[S@@](C)=O	0.0
COC/C=C\C=N\[S@@](C)=O	9.9
COC/C=C/C=N\[S@@](C)=O	21.9
COC/C=C\C=N/[S@@](C)=O	34.0

### C15H15N3O3S3 (±1.4 kJ/mol)

isomer	relative enthalpy (kJ/mol)
O=C(Oc1ccccc1)[C@@]12CSC[C@H](Sc3cnon3)[C@H]1CSN2	0.0
O=C(Oc1ccccc1)[C@@]12CSC[C@H](Sc3cnon3)[C@@H]1CSN2	1.6
O=C(Oc1ccccc1)[C@@]12CSC[C@@H](Sc3cnon3)[C@@H]1CSN2	12.6
O=C(Oc1ccccc1)[C@@]12CSC[C@@H](Sc3cnon3)[C@H]1CSN2	23.7

### C8H17OP (±1.9 kJ/mol)

isomer	relative enthalpy (kJ/mol)
CP(C)(=O)C1CCCCC1	0.0
CP(C)OC1CCCCC1	106.1
CO[C@@H]1CC[C@@H](P(C)C)C1	210.9
C=CC[C@@H](CO)CP(C)C	241.8